# Calculated conformers (gas phase, atoms numbered as in the SMILES, hydrogens last, machine-learned potential, ±0.1 kcal/mol)

## C=C[C@H](COC)[S@@](C)=O

conformer: shape | ΔE (kcal/mol)
1: C1-C2-C3-C4 -145°; C2-C3-C4-O5 -48°; C3-C4-O5-C6 -177°; C2-C3-S7-C8 54° | 0.00
2: C1-C2-C3-C4 -118°; C2-C3-C4-O5 177°; C3-C4-O5-C6 173°; C2-C3-S7-C8 -56° | 0.17
3: C1-C2-C3-C4 -120°; C2-C3-C4-O5 68°; C3-C4-O5-C6 -176°; C2-C3-S7-C8 -57° | 1.04
4: C1-C2-C3-C4 6°; C2-C3-C4-O5 -59°; C3-C4-O5-C6 -174°; C2-C3-S7-C8 62° | 1.54
5: C1-C2-C3-C4 -148°; C2-C3-C4-O5 73°; C3-C4-O5-C6 177°; C2-C3-S7-C8 61° | 1.83

## C=C[C@H](Cc1ccccc1)[S@@](C)=O

1: C1-C2-C3-C4 -119°; C2-C3-C4-C5 178°; C3-C4-C5-C6 -80°; C2-C3-S11-C12 -53° | 0.00
2: C1-C2-C3-C4 -114°; C2-C3-C4-C5 68°; C3-C4-C5-C6 -96°; C2-C3-S11-C12 -58° | 0.38
3: C1-C2-C3-C4 -138°; C2-C3-C4-C5 80°; C3-C4-C5-C6 -88°; C2-C3-S11-C12 63° | 0.79
4: C1-C2-C3-C4 -131°; C2-C3-C4-C5 -55°; C3-C4-C5-C6 -100°; C2-C3-S11-C12 45° | 1.41
5: C1-C2-C3-C4 51°; C2-C3-C4-C5 68°; C3-C4-C5-C6 -97°; C2-C3-S11-C12 -51° | 1.91

## C=C[C@H](N(C)C)[S@](C)=O

1: C1-C2-C3-N4 -151°; C2-C3-N4-C5 51°; C2-C3-S7-C8 52° | 0.00
2: C1-C2-C3-N4 -131°; C2-C3-N4-C5 156°; C2-C3-S7-C8 -74° | 0.49
3: C1-C2-C3-N4 18°; C2-C3-N4-C5 -170°; C2-C3-S7-C8 64° | 1.22
4: C1-C2-C3-N4 104°; C2-C3-N4-C5 -47°; C2-C3-S7-C8 -175° | 1.95
5: C1-C2-C3-N4 39°; C2-C3-N4-C5 -172°; C2-C3-S7-C8 -52° | 2.15

## C=C[C@H](N)[S@@](C)=O

1: C1-C2-C3-N4 -4°; C2-C3-N4-H12 -171°; C2-C3-S5-C6 60° | 0.00
2: C1-C2-C3-N4 -145°; C2-C3-N4-H12 -47°; C2-C3-S5-C6 55° | 0.61
3: C1-C2-C3-N4 6°; C2-C3-N4-H12 72°; C2-C3-S5-C6 63° | 0.89
4: C1-C2-C3-N4 -125°; C2-C3-N4-H12 -180°; C2-C3-S5-C6 -54° | 1.80
5: C1-C2-C3-N4 -7°; C2-C3-N4-H12 -62°; C2-C3-S5-C6 -165° | 2.41